Calculated conformers of N#Cn1c(CCN)nnc1/N=N/C1CCC1 (isolated molecules, atoms numbered as in the SMILES, hydrogens last, from a machine-learned potential, ±0.1 kcal/mol):

conformer	shape	ΔE (kcal/mol)
1	N3-C4-C5-C6 -90°; C4-C5-C6-N7 57°; C5-C6-N7-H21 71°; N9-C10-N11-N12 178°; N11-N12-C13-C14 130°	0.00
2	N3-C4-C5-C6 176°; C4-C5-C6-N7 -65°; C5-C6-N7-H21 -166°; N9-C10-N11-N12 177°; N11-N12-C13-C14 -135°	0.19
3	N3-C4-C5-C6 91°; C4-C5-C6-N7 -57°; C5-C6-N7-H21 -71°; N9-C10-N11-N12 -176°; N11-N12-C13-C14 -114°	0.49
4	N3-C4-C5-C6 -88°; C4-C5-C6-N7 58°; C5-C6-N7-H21 -168°; N9-C10-N11-N12 -10°; N11-N12-C13-C14 -129°	2.28